Calculated isomers (gas phase, 298.15 K)

**C12H15NO (±1 kJ/mol)**

isomer: enthalpy above the lowest of these (kJ/mol)
Nc1ccc(/C=C/C=C/CCO)cc1: 0.0
Nc1ccc(/C=C/C=C\CCO)cc1: 3.1
Nc1ccc(/C=C\C=C\CCO)cc1: 4.2
Nc1ccc(/C=C\C=C/CCO)cc1: 8.1

**C9H12O (±1.9 kJ/mol)**

C[C@H](CO)c1ccccc1: 0.0
C#C[C@@H]1CC[C@@H](C=O)CC1: 163.2
C=C(C)/C=C(\O)CC#CC: 230.2
O=CC1=C[C@H](C2CCC2)C1: 236.4
C#C[C@H]1CCC[C@H](C=C)O1: 249.1
CC#C/C=C(\O)CC1CC1: 253.1
CC#C[C@H]1C=C(CCO)C1: 301.6
C#CCCC=C=CCCO: 340.0

**C3H2FNO2 (±1.4 kJ/mol)**

O=[N+]([O-])[C@H]1C=C1F: 0.0
O=[N+]([O-])CC#CF: 0.2

**C10H10O2S (±2 kJ/mol)**

O=C1O[C@H](c2ccccc2)C[C@H]1S: 0.0
O=C1O[C@H](S)C[C@H]1c1ccccc1: 0.6
O=C(S)CCC(=O)c1ccccc1: 7.4
CSC(=O)CC(=O)c1ccccc1: 17.3
CSC(=O)C(=O)Cc1ccccc1: 35.0
C=C(C)C(=O)CC(=O)c1cccs1: 91.3
C=CC(=O)CCC(=O)c1cccs1: 101.4
O=C(CC(=O)C1CC1)c1cccs1: 123.0
CC#CC[C@H](C(=O)O)c1cccs1: 143.0
C=C/C=C(/C(=O)CO)c1cccs1: 154.5
c1coc(CSCc2ccco2)c1: 163.6
c1coc(COCc2cccs2)c1: 166.8